Computed vibrations (gas phase, harmonic)

CC(=O)N/C=C\C=C\CCO, C8H13NO2:

Harmonic vibrations (cm^-1): 47, 50, 64, 70, 105, 125, 166, 178, 251, 260, 290, 338, 419, 429, 502, 526, 600, 625, 695, 715, 750, 831, 897, 921, 966, 983, 1001, 1005, 1010, 1053, 1060, 1092, 1122, 1153, 1199, 1234, 1257, 1287, 1310, 1316, 1331, 1379, 1401, 1415, 1448, 1480, 1482, 1494, 1527, 1536, 1699, 1709, 1759, 3013, 3036, 3056, 3066, 3095, 3127, 3134, 3135, 3157, 3188, 3231, 3562, 3850
Zero-point energy: 127.5 kcal/mol
Entropy at 298.15 K (vibrations below 60 cm^-1 counted as 60): 472.5 J/(mol K)
Rotational constants (GHz): 1.495, 0.686, 0.490

O=C(NC[N+](=O)[O-])OCS, C3H6N2O4S:

Harmonic vibrations (cm^-1): 38, 45, 56, 86, 119, 236, 302, 327, 353, 361, 449, 524, 567, 602, 696, 711, 742, 796, 812, 896, 917, 1020, 1077, 1116, 1231, 1262, 1308, 1310, 1359, 1373, 1410, 1466, 1471, 1557, 1634, 1804, 2715, 3113, 3127, 3186, 3198, 3647
Zero-point energy: 70.1 kcal/mol
Entropy at 298.15 K (vibrations below 60 cm^-1 counted as 60): 430.9 J/(mol K)
Rotational constants (GHz): 3.677, 0.471, 0.460

O=C(CO[N+](=O)[O-])C[N+](=O)[O-], C3H4N2O6:

Harmonic vibrations (cm^-1): 33, 59, 71, 84, 109, 163, 257, 354, 386, 449, 476, 509, 608, 621, 701, 744, 772, 809, 858, 928, 958, 1024, 1079, 1200, 1261, 1288, 1312, 1333, 1377, 1406, 1453, 1464, 1620, 1719, 1799, 3098, 3105, 3165, 3174
Zero-point energy: 59.8 kcal/mol
Entropy at 298.15 K (vibrations below 60 cm^-1 counted as 60): 429.2 J/(mol K)
Rotational constants (GHz): 1.476, 1.002, 0.738